Bond dissociation enthalpies, computed (gas phase, 298.15 K, machine-learned potential, ±2 kJ/mol)

OC1CCCC1Br:

| bond | radicals formed | bond dissociation enthalpy (kJ/mol) |
| --- | --- | --- |
| C-Br | OC1[CH]CCC1 + [Br] | 294 |
| C-H | O[C]1CCCC1Br + [H] | 374 |
| C-O | [OH] + BrC1[CH]CCC1 | 379 |
| C-H | OC1CC[CH]C1Br + [H] | 392 |
| C-H | OC1CCC[C]1Br + [H] | 404 |
| C-H | OC1C[CH]CC1Br + [H] | 406 |
| C-H | OC1[CH]CCC1Br + [H] | 409 |
| O-H | [O]C1CCCC1Br + [H] | 441 |

CP(C)(=O)C1CCCC(C(N)=O)C1:

| bond | radicals formed | bond dissociation enthalpy (kJ/mol) |
| --- | --- | --- |
| C-P | C[P](C)=O + NC(=O)C1C[CH]CCC1 | 350 |
| C-P | [CH3] + C[P](=O)C1CCCC(C(N)=O)C1 | 360 |
| C-C | CP(C)(=O)C1C[CH]CCC1 + N[C]=O | 363 |
| C-H | CP(C)(=O)C1CCC[C](C(N)=O)C1 + [H] | 386 |
| C-H | CP(C)(=O)[C]1CCCC(C(N)=O)C1 + [H] | 397 |
| C-H | CP(C)(=O)C1[CH]CCC(C(N)=O)C1 + [H] | 406 |
| C-H | CP(C)(=O)C1[CH]C(C(N)=O)CCC1 + [H] | 410 |
| C-N | CP(C)(=O)C1CCCC([C]=O)C1 + [NH2] | 411 |
| C-H | CP(C)(=O)C1CC[CH]C(C(N)=O)C1 + [H] | 412 |
| C-H | CP(C)(=O)C1C[CH]CC(C(N)=O)C1 + [H] | 416 |
| C-H | [CH2]P(C)(=O)C1CCCC(C(N)=O)C1 + [H] | 431 |
| N-H | CP(C)(=O)C1CCCC(C([NH])=O)C1 + [H] | 468 |

O=CN(CCCl)Cc1ccc(F)cc1:

| bond | radicals formed | bond dissociation enthalpy (kJ/mol) |
| --- | --- | --- |
| C-C | [CH2]N(C=O)Cc1ccc(F)cc1 + [CH2]Cl | 345 |
| C-N | O=C[N]CCCl + [CH2]c1ccc(F)cc1 | 349 |
| C-Cl | [CH2]CN(C=O)Cc1ccc(F)cc1 + [Cl] | 356 |
| C-H | O=CN([CH]c1ccc(F)cc1)CCCl + [H] | 363 |
| C-H | O=CN([CH]CCl)Cc1ccc(F)cc1 + [H] | 384 |
| C-N | O=C[N]Cc1ccc(F)cc1 + [CH2]CCl | 395 |
| C-H | O=[C]N(CCCl)Cc1ccc(F)cc1 + [H] | 397 |
| C-N | [CH]=O + Fc1ccc(C[N]CCCl)cc1 | 399 |
| C-C | [CH2]N(C=O)CCCl + Fc1cc[c]cc1 | 408 |
| C-H | O=CN(C[CH]Cl)Cc1ccc(F)cc1 + [H] | 411 |
| C-H | O=CN(CCCl)Cc1[c]cc(F)cc1 + [H] | 473 |
| C-H | O=CN(CCCl)Cc1c[c]c(F)cc1 + [H] | 483 |
| C-F | O=CN(CCCl)Cc1cc[c]cc1 + [F] | 529 |

CSc1cccc(OC[N+](=O)[O-])c1:

| bond | radicals formed | bond dissociation enthalpy (kJ/mol) |
| --- | --- | --- |
| C-N | [CH2]Oc1cccc(SC)c1 + O=[N+][O-] | 242 |
| C-O | CSc1cccc([O])c1 + [CH2][N+](=O)[O-] | 271 |
| C-S | [CH3] + O=[N+]([O-])COc1cccc([S])c1 | 285 |
| C-S | C[S] + O=[N+]([O-])COc1c[c]ccc1 | 363 |
| C-H | [CH2]Sc1cccc(OC[N+](=O)[O-])c1 + [H] | 393 |
| C-H | CSc1cccc(O[CH][N+](=O)[O-])c1 + [H] | 399 |
| C-O | CSc1c[c]ccc1 + [O]C[N+](=O)[O-] | 424 |
| C-H | CSc1[c]c(OC[N+](=O)[O-])ccc1 + [H] | 468 |
| C-H | CSc1c[c]cc(OC[N+](=O)[O-])c1 + [H] | 473 |
| C-H | CSc1cc[c]c(OC[N+](=O)[O-])c1 + [H] | 474 |
| C-H | CSc1[c]ccc(OC[N+](=O)[O-])c1 + [H] | 479 |

CC(=O)N(C)Cc1ccc(F)cc1:

| bond | radicals formed | bond dissociation enthalpy (kJ/mol) |
| --- | --- | --- |
| C-N | C[N]C(C)=O + [CH2]c1ccc(F)cc1 | 327 |
| C-H | CC(=O)N(C)[CH]c1ccc(F)cc1 + [H] | 358 |
| C-C | [CH3] + CN([C]=O)Cc1ccc(F)cc1 | 361 |
| C-N | CC(=O)[N]Cc1ccc(F)cc1 + [CH3] | 376 |
| C-N | C[C]=O + C[N]Cc1ccc(F)cc1 | 382 |
| C-H | [CH2]N(Cc1ccc(F)cc1)C(C)=O + [H] | 386 |
| C-C | [CH2]N(C)C(C)=O + Fc1cc[c]cc1 | 401 |
| C-H | [CH2]C(=O)N(C)Cc1ccc(F)cc1 + [H] | 414 |
| C-H | CC(=O)N(C)Cc1[c]cc(F)cc1 + [H] | 471 |
| C-H | CC(=O)N(C)Cc1c[c]c(F)cc1 + [H] | 481 |
| C-F | CC(=O)N(C)Cc1cc[c]cc1 + [F] | 530 |

C=CC1CCCC1C(C)(C)C:

| bond | radicals formed | bond dissociation enthalpy (kJ/mol) |
| --- | --- | --- |
| C-C | C=CC1[CH]CCC1 + C[C](C)C | 342 |
| C-H | C=C[C]1CCCC1C(C)(C)C + [H] | 345 |
| C-C | C=CC1CCCC1[C](C)C + [CH3] | 357 |
| C-H | C=CC1CCC[C]1C(C)(C)C + [H] | 398 |
| C-C | [CH]=C + CC(C)(C)C1[CH]CCC1 | 404 |
| C-H | C=CC1C[CH]CC1C(C)(C)C + [H] | 404 |
| C-H | C=CC1CC[CH]C1C(C)(C)C + [H] | 405 |
| C-H | C=CC1[CH]CCC1C(C)(C)C + [H] | 406 |
| C-H | [CH2]C(C)(C)C1CCCC1C=C + [H] | 428 |
| C-H | C=[C]C1CCCC1C(C)(C)C + [H] | 449 |
| C-H | [CH]=CC1CCCC1C(C)(C)C + [H] | 466 |

Brc1ccc2cc[nH]c2c1:

| bond | radicals formed | bond dissociation enthalpy (kJ/mol) |
| --- | --- | --- |
| C-Br | [Br] + [c]1ccc2cc[nH]c2c1 | 345 |
| N-H | Brc1ccc2c(c1)[N]C=C2 + [H] | 387 |
| C-H | Brc1c[c]c2cc[nH]c2c1 + [H] | 474 |
| C-H | Brc1[c]cc2cc[nH]c2c1 + [H] | 478 |
| C-H | Brc1[c]c2[nH]ccc2cc1 + [H] | 480 |
| C-H | Brc1ccc2c[c][nH]c2c1 + [H] | 499 |
| C-H | Brc1ccc2[c]c[nH]c2c1 + [H] | 502 |

CC(C)CC(C)CCc1ccccc1:

| bond | radicals formed | bond dissociation enthalpy (kJ/mol) |
| --- | --- | --- |
| C-C | [CH2]C(C)CC(C)C + [CH2]c1ccccc1 | 325 |
| C-C | CC(C)C[CH]CCc1ccccc1 + [CH3] | 363 |
| C-C | C[CH]C + [CH2]C(C)CCc1ccccc1 | 365 |
| C-C | [CH3] + C[CH]CC(C)CCc1ccccc1 | 366 |
| C-C | [CH2]C(C)C + C[CH]CCc1ccccc1 | 366 |
| C-H | CC(C)CC(C)C[CH]c1ccccc1 + [H] | 367 |
| C-C | C[CH]CC(C)C + [CH2]Cc1ccccc1 | 367 |
| C-H | C[C](CCc1ccccc1)CC(C)C + [H] | 400 |
| C-H | C[C](C)CC(C)CCc1ccccc1 + [H] | 402 |
| C-H | CC(C)CC(C)[CH]Cc1ccccc1 + [H] | 409 |
| C-H | CC(C)[CH]C(C)CCc1ccccc1 + [H] | 412 |
| C-H | [CH2]C(CCc1ccccc1)CC(C)C + [H] | 424 |
| C-H | [CH2]C(C)CC(C)CCc1ccccc1 + [H] | 426 |
| C-C | [CH2]CC(C)CC(C)C + [c]1ccccc1 | 430 |
| C-H | CC(C)CC(C)CCc1[c]cccc1 + [H] | 470 |
| C-H | CC(C)CC(C)CCc1c[c]ccc1 + [H] | 470 |
| C-H | CC(C)CC(C)CCc1cc[c]cc1 + [H] | 472 |